# Computed reaction enthalpies from bond strengths (isolated molecules, 298.15 K, bond dissociation enthalpies in kcal/mol, from a machine-learned potential, ±0.5 kcal/mol)

CC=COCC#N + water, O -> CC=CO + N#CCO; broken C-O in CC=COCC#N 101.2, O-H in water, O 118.6; formed C-O in CC=CO 108.8, O-H in N#CCO 107.3; ΔH 219.8 - 216.1 = 3.7 kcal/mol

CC=COCF + water, O -> CC=C(O)OCF + hydrogen, [H][H]; broken C-H in CC=COCF 111.0, O-H in water, O 118.6; formed C-O in CC=C(O)OCF 112.2, H-H in hydrogen, [H][H] 104.1; ΔH 229.6 - 216.3 = 13.3 kcal/mol

CCOC=Cc1ccc(OC)cc1 + hydrogen bromide, Br -> bromoethane, CCBr + COc1ccc(C=CO)cc1; broken C-O in CCOC=Cc1ccc(OC)cc1 55.2, Br-H in hydrogen bromide, Br 87.2; formed C-Br in bromoethane, CCBr 70.9, O-H in COc1ccc(C=CO)cc1 75.3; ΔH 142.4 - 146.2 = -3.8 kcal/mol